Tautomers (calculated, gas phase, 298.15 K, machine-learned potential, ±1.5 kJ/mol)

| tautomer A | tautomer B | ΔH (A to B) (kJ/mol) | ΔG (A to B) (kJ/mol) | B at equilibrium (%) |
| --- | --- | --- | --- | --- |
| CC(S)CC=C(O)O | CC(S)CCC(=O)O | -97.1 | -100.0 | >99 |